Calculated geometry (gas phase, Å, at the energy minimum):

CC(=O)[C@@]12CCC[C@@H](Br)[C@@H]1OCC[C@]2(C#N)C(C)=O, C14H18BrNO3:

Rotational constants (GHz): 0.513, 0.255, 0.241

37
CC(=O)[C@@]12CCC[C@@H](Br)[C@@H]1OCC[C@]2(C#N)C(C)=O
C 0.7450 -1.1445 0.2984
H 0.1322 -3.3955 2.0989
H -2.4977 1.2787 -1.1709
H -2.1266 0.8651 -2.8324
O -0.0515 -3.0403 -0.9002
H -1.2833 -2.3693 1.9108
C -0.0151 -2.4966 0.1761
C -1.0105 0.5891 2.4702
H -1.8909 1.1131 2.8305
H 2.6428 -1.9405 -0.3424
C -0.7748 2.2951 -1.9729
H 0.0046 2.1091 -2.7157
H -0.1313 -0.3747 -2.1445
O -2.4053 -0.3352 0.8173
C -1.3090 0.1176 1.0646
H -1.2355 -3.9550 1.1049
C -0.0684 2.5837 -0.6629
H 1.0728 1.5853 0.8810
C -0.6488 -3.0916 1.4009
C 1.9486 -1.1628 -0.6636
H -0.1382 1.2266 2.5568
H -0.8529 -0.2874 3.0993
C -1.6788 1.0780 -1.8618
C 1.3104 -1.0229 1.6504
C 2.6343 0.1842 -0.6700
O 1.7179 1.1999 -1.0348
H 1.5952 -1.4231 -1.6566
H -1.3298 3.1779 -2.2871
N 1.8262 -0.9561 2.6842
Br -1.3326 3.3204 0.6348
C 0.6552 1.3575 -0.1061
C -0.8949 -0.1478 -1.4015
H -1.5587 -1.0046 -1.3401
C -0.2186 0.0755 -0.0395
H 0.6714 3.3700 -0.7752
H 3.4280 0.2126 -1.4125
H 3.0682 0.4081 0.3113

O=C(Nc1cnoc1)[C@@H]1CNCS1, C7H9N3O2S:

Rotational constants (GHz): 1.803, 0.349, 0.318

22
O=C(Nc1cnoc1)[C@@H]1CNCS1
H 1.0063 -0.2584 0.9237
N 0.9754 0.4789 0.2361
H -0.1680 -1.5217 -2.0205
H -2.5772 -2.7772 -1.0497
N 2.7957 3.2324 1.6413
H -2.0407 -0.0655 -0.1373
H -1.9268 -3.5589 1.0130
H -1.8690 -1.8887 1.6253
H -2.3494 -0.5743 -1.8000
C -1.7223 -2.5247 0.7560
C 0.3512 0.2041 -0.9364
H 1.4281 3.0432 -1.2707
S 0.0504 -2.3827 0.2134
C -0.3741 -1.1259 -1.0285
C 1.7561 2.7939 -0.2810
C 1.6174 1.6863 0.4944
C -1.9016 -0.8743 -0.8570
H 2.4332 1.4355 2.5848
C 2.2955 2.0263 1.6943
O 0.2989 0.9922 -1.8645
N -2.5369 -2.0651 -0.3309
O 2.4579 3.7244 0.3942